Calculated bonds broken and formed (isolated molecules, 298.15 K, bond dissociation enthalpies in kJ/mol, from a machine-learned potential, ±2 kJ/mol)

C#Cc1cccc(NC(=O)CBr)c1 + OO -> O=C(CBr)Nc1cccc(O)c1 + C#CO: ΔH -188.7 kJ/mol
  broken: C-C in C#Cc1cccc(NC(=O)CBr)c1 583.9, O-O in OO 209.5
  formed: C-O in O=C(CBr)Nc1cccc(O)c1 469.8, C-O in C#CO 512.3

N#CCOC(=O)C(O)CO + N -> N#CCOC(=O)C(N)CO + O: ΔH -10.3 kJ/mol
  broken: C-O in N#CCOC(=O)C(O)CO 382.4, N-H in N 448.6
  formed: C-N in N#CCOC(=O)C(N)CO 344.9, O-H in O 496.4

C=CN1CCC(C#N)C1 + Cl -> C=CN1CCC(Cl)C1 + C#N: ΔH 47.7 kJ/mol
  broken: C-C in C=CN1CCC(C#N)C1 491.5, Cl-H in Cl 431.1
  formed: C-Cl in C=CN1CCC(Cl)C1 346.6, C-H in C#N 528.3